## Conformers of CC(C)NC(=S)Nc1ccccc1 (computed, gas phase, atoms numbered as in the SMILES, hydrogens last, from a machine-learned potential, ±0.4 kJ/mol)

| conformer | shape | ΔE (kJ/mol) |
| --- | --- | --- |
| 1 | C1-C2-N4-C5 155°; C2-N4-C5-S6 -3°; N4-C5-N7-C8 2°; C5-N7-C8-C9 -132° | 0.0 |
| 2 | C1-C2-N4-C5 84°; C2-N4-C5-S6 3°; N4-C5-N7-C8 -2°; C5-N7-C8-C9 58° | 0.4 |
| 3 | C1-C2-N4-C5 166°; C2-N4-C5-S6 142°; N4-C5-N7-C8 -38°; C5-N7-C8-C9 163° | 12.9 |
| 4 | C1-C2-N4-C5 155°; C2-N4-C5-S6 -5°; N4-C5-N7-C8 177°; C5-N7-C8-C9 -134° | 15.0 |
| 5 | C1-C2-N4-C5 170°; C2-N4-C5-S6 169°; N4-C5-N7-C8 -178°; C5-N7-C8-C9 140° | 16.7 |